# Reaction thermochemistry, computed (isolated molecules, 298.15 K, ±0.4 to 1.1 kcal/mol)

| reaction | type | heat of reaction (kcal/mol) | Gibbs energy of reaction (kcal/mol) | log10 K |
| --- | --- | --- | --- | --- |
| COc1cc(-c2ccccc2)ccc1S(C)(=O)=O + chlorine, ClCl → COc1cc(-c2ccccc2Cl)ccc1S(C)(=O)=O + hydrogen chloride, Cl | chlorination of the aromatic ring | -27.8 | -27.0 | 19.8 |
| COc1cc(-c2ccccc2)ccc1S(C)(=O)=O + nitric acid, O[N+](=O)[O-] → COc1c(S(C)(=O)=O)ccc(-c2ccccc2)c1[N+](=O)[O-] + water, O | nitration of the aromatic ring with nitric acid | -21.6 | -20.4 | 14.9 |
| C#CCS(=O)(=O)NCC(C)C + chlorine, ClCl → C#CC(Cl)S(=O)(=O)NCC(C)C + hydrogen chloride, Cl | chlorination of a saturated carbon | -22.3 | -21.7 | 15.9 |
| C#CCS(=O)(=O)NCC(C)C + methane, C → C#CCS(=O)(=O)NCCC + ethane, CC | exchange of groups with methane | 4.6 | 3.4 | -2.5 |
| CC(=O)CC(=NO)OC(C)=O + water, O → CC(=O)OC(CC(C)(O)O)=NO | hydration of the carbonyl group | -8.8 | 4.4 | -3.2 |
| CC(=O)CC(=NO)OC(C)=O + water, O → CC(=O)CC(O)=NO + acetic acid, CC(=O)O | hydrolysis of the C(=O)-O bond | -8.1 | -9.6 | 7.1 |
| CC(=O)NCC(C)C + methane, C → propane, CCC + CCNC(C)=O | exchange of groups with methane | 4.8 | 3.0 | -2.2 |
| CC(=O)NCC(C)C + water, O → acetic acid, CC(=O)O + CC(C)CN | hydrolysis of the C(=O)-N bond | 6.5 | 5.5 | -4.1 |
| COc1ccc(CO[N+](=O)[O-])cc1 + chlorine, ClCl → COc1ccc(CO[N+](=O)[O-])c(Cl)c1 + hydrogen chloride, Cl | chlorination of the aromatic ring | -28.9 | -28.1 | 20.6 |
| COc1ccc(CO[N+](=O)[O-])cc1 + nitric acid, O[N+](=O)[O-] → COc1ccc(CO[N+](=O)[O-])c([N+](=O)[O-])c1 + water, O | nitration of the aromatic ring with nitric acid | -27.9 | -26.0 | 19.1 |
| CCc1cc2ccc(C(C)=O)cc2o1 + chlorine, ClCl → CCc1cc2c(Cl)cc(C(C)=O)cc2o1 + hydrogen chloride, Cl | chlorination of the aromatic ring | -29.5 | -29.0 | 21.3 |
| CCc1cc2ccc(C(C)=O)cc2o1 + nitric acid, O[N+](=O)[O-] → CCc1cc2cc([N+](=O)[O-])c(C(C)=O)cc2o1 + water, O | nitration of the aromatic ring with nitric acid | -24.3 | -23.1 | 16.9 |
| OCNCO + chlorine, ClCl → OCNC(O)Cl + hydrogen chloride, Cl | chlorination of a saturated carbon | -32.1 | -31.7 | 23.2 |
| OCNCO → O=CNCO + hydrogen, [H][H] | loss of hydrogen from the alcohol | 2.9 | -5.9 | 4.4 |
| COC(=O)CCCCCC(C)=O + methane, C → CCCCCC(C)=O + methyl acetate, COC(C)=O | exchange of groups with methane | 3.0 | -1.1 | 0.8 |
| COC(=O)CCCCCC(C)=O + water, O → CC(=O)CCCCCC(=O)O + methanol, CO | hydrolysis of the C(=O)-O bond | 4.3 | 3.1 | -2.3 |
| Fc1ccc(-c2cc[nH]n2)cc1 + nitric acid, O[N+](=O)[O-] → O=[N+]([O-])c1c[nH]nc1-c1ccc(F)cc1 + water, O | nitration of the aromatic ring with nitric acid | -24.7 | -23.0 | 16.9 |
| Fc1ccc(-c2cc[nH]n2)cc1 + chlorine, ClCl → Fc1ccc(-c2cc[nH]n2)c(Cl)c1 + hydrogen chloride, Cl | chlorination of the aromatic ring | -26.8 | -26.1 | 19.1 |
| CC(=O)OOCc1ccc(C(F)(F)F)cc1 + chlorine, ClCl → CC(=O)OOCc1ccc(C(F)(F)F)c(Cl)c1 + hydrogen chloride, Cl | chlorination of the aromatic ring | -26.0 | -25.2 | 18.5 |
| CC(=O)OOCc1ccc(C(F)(F)F)cc1 + nitric acid, O[N+](=O)[O-] → CC(=O)OOCc1ccc(C(F)(F)F)cc1[N+](=O)[O-] + water, O | nitration of the aromatic ring with nitric acid | -26.7 | -24.8 | 18.2 |
| OCc1ccc2nc(O)[nH]c2c1 + nitric acid, O[N+](=O)[O-] → O=[N+]([O-])c1cc2nc(O)[nH]c2cc1CO + water, O | nitration of the aromatic ring with nitric acid | -30.3 | -28.0 | 20.5 |
| OCc1ccc2nc(O)[nH]c2c1 + methane, C → methanol, CO + Cc1ccc2nc(O)[nH]c2c1 | exchange of groups with methane | 5.3 | 2.9 | -2.1 |